Bond lengths and angles (calculated, gas phase, atoms numbered as in the SMILES, hydrogens last)

**CCO[C@]1(C#N)[C@@H](/C=N\O)CS[C@H]1S(=O)(=O)CN**

bond: length (Å)
C1-C2: 1.508
C2-O3: 1.428
O3-C4: 1.409
C4-C5: 1.480
C5#N6: 1.156
C4-C7: 1.560
C7-C8: 1.502
C8=N9: 1.276
N9-O10: 1.400
C7-C11: 1.538
C11-S12: 1.813
S12-C13: 1.792
C13-S14: 1.824
S14=O15: 1.441
S14=O16: 1.434
S14-C17: 1.845
C17-N18: 1.419
C13-C4: 1.550

angle: value (degrees)
C1-C2-O3: 107.1
C2-O3-C4: 117.1
O3-C4-C5: 108.5
O3-C4-C7: 104.7
O3-C4-C13: 110.6
C5-C4-C7: 112.8
C5-C4-C13: 111.8
C7-C4-C13: 108.2
C4-C5-N6: 176.9
C4-C7-C8: 115.1
C4-C7-C11: 108.8
C8-C7-C11: 111.3
C7-C8-N9: 125.1
C8-N9-O10: 111.3

**CCO[C@]1(C#N)CCC[C@H](S(N)(=O)=O)[C@H]1C#N**

bond: length (Å)
C1-C2: 1.508
C2-O3: 1.429
O3-C4: 1.403
C4-C5: 1.487
C5#N6: 1.156
C4-C7: 1.531
C7-C8: 1.523
C8-C9: 1.523
C9-C10: 1.528
C10-S11: 1.797
S11-N12: 1.627
S11=O13: 1.429
S11=O14: 1.427
C10-C15: 1.536
C15-C16: 1.466
C16#N17: 1.156
C15-C4: 1.544

angle: value (degrees)
C1-C2-O3: 107.0
C2-O3-C4: 116.2
O3-C4-C5: 110.7
O3-C4-C7: 113.3
O3-C4-C15: 104.7
C5-C4-C7: 109.2
C5-C4-C15: 109.3
C7-C4-C15: 109.5
C4-C5-N6: 177.9
C4-C7-C8: 111.8
C7-C8-C9: 111.5
C8-C9-C10: 110.6
C9-C10-S11: 108.5
C9-C10-C15: 109.9

**CCO[C@]1(C#N)CCC[C@H](S(N)(=O)=O)[C@@H]1C#N**

bond: length (Å)
C1-C2: 1.507
C2-O3: 1.431
O3-C4: 1.400
C4-C5: 1.486
C5#N6: 1.157
C4-C7: 1.527
C7-C8: 1.524
C8-C9: 1.526
C9-C10: 1.522
C10-S11: 1.791
S11-N12: 1.631
S11=O13: 1.429
S11=O14: 1.427
C10-C15: 1.538
C15-C16: 1.466
C16#N17: 1.156
C15-C4: 1.556

angle: value (degrees)
C1-C2-O3: 107.0
C2-O3-C4: 116.4
O3-C4-C5: 110.3
O3-C4-C7: 106.6
O3-C4-C15: 112.5
C5-C4-C7: 109.5
C5-C4-C15: 107.4
C7-C4-C15: 110.5
C4-C5-N6: 179.3
C4-C7-C8: 112.3
C7-C8-C9: 111.2
C8-C9-C10: 109.8
C9-C10-S11: 113.1
C9-C10-C15: 112.7